Relaxed molecules: calculated positions (Å); atoms in the order of the SMILES, hydrogens last

CN(C)CC(=O)C(=O)C[Si](C)(C)C:

Bonds of each atom but hydrogen, with their lengths:
C1: N2 1.452, H14 1.101, H15 1.088, H16 1.089
N2: C1 1.452, C3 1.454, C4 1.440
C3: N2 1.454, H17 1.086, H18 1.103, H19 1.089
C4: N2 1.440, C5 1.509, H20 1.091, H21 1.105
C5: C4 1.509, O6 1.208, C7 1.543
O6: C5 1.208
C7: C5 1.543, O8 1.216, C9 1.482
O8: C7 1.216
C9: C7 1.482, Si10 1.903, H22 1.089, H23 1.090
Si10: C9 1.903, C11 1.863, C12 1.862, C13 1.866
C11: Si10 1.863, H24 1.091, H25 1.089, H26 1.091
C12: Si10 1.862, H27 1.091, H28 1.090, H29 1.092
C13: Si10 1.866, H30 1.090, H31 1.093, H32 1.092

Double bonds: C5=O6, C7=O8

Angles: C1–N2–C3 110°, C1–N2–C4 110°, C3–N2–C4 111°, N2–C4–C5 114°, C4–C5–O6 125°, C4–C5–C7 115°, O6–C5–C7 120°, C5–C7–O8 119°, C5–C7–C9 117°, O8–C7–C9 125°, C7–C9–Si10 110°, C9–Si10–C11 107°, C9–Si10–C12 108°, C9–Si10–C13 109°, C11–Si10–C12 111°, C11–Si10–C13 111°, C12–Si10–C13 110°

atom	x (Å)	y (Å)	z (Å)
C1	3.071	-3.099	-1.264
N2	2.651	-1.745	-0.948
C3	3.060	-1.401	0.404
C4	1.225	-1.622	-1.110
C5	0.732	-0.196	-1.116
O6	1.431	0.780	-0.979
C7	-0.789	-0.034	-1.321
O8	-1.451	-1.023	-1.570
C9	-1.339	1.330	-1.142
Si10	-1.858	1.603	0.668
C11	-2.255	3.412	0.870
C12	-3.353	0.543	0.998
C13	-0.455	1.111	1.795
H14	2.613	-3.848	-0.599
H15	4.152	-3.172	-1.167
H16	2.799	-3.339	-2.291
H17	2.791	-0.373	0.626
H18	2.595	-2.065	1.152
H19	4.141	-1.499	0.488
H20	0.916	-2.065	-2.058
H21	0.651	-2.165	-0.337
H22	-2.228	1.443	-1.761
H23	-0.588	2.078	-1.395
H24	-2.604	3.619	1.883
H25	-1.378	4.031	0.684
H26	-3.040	3.722	0.178
H27	-3.637	0.584	2.051
H28	-4.207	0.870	0.405
H29	-3.152	-0.499	0.741
H30	0.461	1.648	1.550
H31	-0.243	0.041	1.729
H32	-0.711	1.328	2.834

C/N=C(\[SiH3])Cc1ccc(F)cc1:

Bonds of each atom but hydrogen, with their lengths:
C1: N2 1.449, H13 1.096, H14 1.089, H15 1.089
N2: C1 1.449, C3 1.277
C3: N2 1.277, Si4 1.907, C5 1.514
Si4: C3 1.907, H16 1.475, H17 1.475, H18 1.475
C5: C3 1.514, C6 1.511, H19 1.091, H20 1.093
C6: C5 1.511, C7 1.392, C12 1.397
C7: C6 1.392, C8 1.392, H21 1.082
C8: C7 1.392, C9 1.381, H22 1.080
C9: C8 1.381, F10 1.344, C11 1.385
F10: C9 1.344
C11: C9 1.385, C12 1.389, H23 1.080
C12: C6 1.397, C11 1.389, H24 1.081

Double bond: N2=C3
Aromatic bonds: C6:C7, C6:C12, C7:C8, C8:C9, C9:C11, C11:C12

Angles: C1–N2–C3 119°, N2–C3–Si4 126°, N2–C3–C5 117°, Si4–C3–C5 116°, C3–C5–C6 111°, C5–C6–C7 122°, C5–C6–C12 120°, C7–C6–C12 119°, C6–C7–C8 121°, C7–C8–C9 118°, C8–C9–F10 119°, C8–C9–C11 122°, F10–C9–C11 119°, C9–C11–C12 118°, C6–C12–C11 121°

atom	x (Å)	y (Å)	z (Å)
C1	1.617	-3.164	-0.430
N2	1.802	-1.728	-0.488
C3	1.211	-0.984	0.365
Si4	0.057	-1.568	1.766
C5	1.409	0.511	0.233
C6	0.125	1.190	-0.182
C7	-0.480	2.155	0.619
C8	-1.661	2.778	0.226
C9	-2.228	2.412	-0.979
F10	-3.369	3.006	-1.367
C11	-1.661	1.453	-1.801
C12	-0.481	0.844	-1.392
H13	0.930	-3.508	0.351
H14	1.247	-3.506	-1.395
H15	2.587	-3.633	-0.271
H16	0.750	-2.537	2.636
H17	-0.305	-0.381	2.563
H18	-1.166	-2.195	1.230
H19	2.191	0.677	-0.509
H20	1.743	0.928	1.186
H21	-0.024	2.429	1.561
H22	-2.138	3.530	0.837
H23	-2.138	1.199	-2.736
H24	-0.021	0.092	-2.018